Tautomers (calculated, isolated molecules, 298.15 K, ±1.2 to 4 kJ/mol)

{"tautomer_a": "O=C1CSN=N1", "tautomer_b": "Oc1csnn1", "delta_h_a_to_b_kj_per_mol": -34.1, "delta_g_a_to_b_kj_per_mol": -31.5, "b_at_equilibrium": ">99"}
{"tautomer_a": "O=c1nccn[nH]1", "tautomer_b": "Oc1nccnn1", "delta_h_a_to_b_kj_per_mol": 16.1, "delta_g_a_to_b_kj_per_mol": 17.3, "b_at_equilibrium": "<1"}
{"tautomer_a": "O=c1nncc[nH]1", "tautomer_b": "Oc1nccnn1", "delta_h_a_to_b_kj_per_mol": -29.9, "delta_g_a_to_b_kj_per_mol": -28.1, "b_at_equilibrium": ">99"}
{"tautomer_a": "O=c1[nH]cnc2c1CCCC2NCC1(F)CCCNC1", "tautomer_b": "Oc1ncnc2c1CCCC2NCC1(F)CCCNC1", "delta_h_a_to_b_kj_per_mol": 3.5, "delta_g_a_to_b_kj_per_mol": 3.3, "b_at_equilibrium": 21}
{"tautomer_a": "O=c1nc[nH]c2c1CCCC2NCC1(F)CCCNC1", "tautomer_b": "Oc1ncnc2c1CCCC2NCC1(F)CCCNC1", "delta_h_a_to_b_kj_per_mol": -20.8, "delta_g_a_to_b_kj_per_mol": -20.5, "b_at_equilibrium": ">99"}